# Enthalpies of isomers (computed, gas phase, 298.15 K, machine-learned potential, ±0.9 kJ/mol)

## C8H15NO

isomer	relative enthalpy (kJ/mol)
NC[C@@H]1C[C@@H]1/C=C/CCO	0.0
NC[C@@H]1C[C@H]1/C=C\CCO	0.8
NC[C@@H]1C[C@H]1/C=C/CCO	9.5
NC[C@@H]1C[C@@H]1/C=C\CCO	18.9

## C7H6F3N

isomer	relative enthalpy (kJ/mol)
FC(F)(F)/C=C/c1cc[nH]c1	0.0
FC(F)(F)/C=C\c1cc[nH]c1	14.7